Reaction thermochemistry (calculated, gas phase, 298.15 K, ±0.6 kcal/mol)

| reaction | reaction enthalpy (kcal/mol) |
| --- | --- |
| Cc1cscc1C#N + ClCl (chlorine) → Cc1csc(Cl)c1C#N + Cl (hydrogen chloride) | -24.2 |
| Cc1cscc1C#N + ClCl (chlorine) → N#Cc1cscc1CCl + Cl (hydrogen chloride) | -25.3 |